Computed bond lengths and angles of CN[C@@H]1C[C@@H]2S[C@@H]3CCC[C@@H]3[C@@H]2CS1 (isolated molecules, atoms numbered as in the SMILES, hydrogens last):

bond: length (Å)
- C1-N2: 1.455
- N2-C3: 1.438
- C3-C4: 1.526
- C4-C5: 1.523
- C5-S6: 1.823
- S6-C7: 1.824
- C7-C8: 1.540
- C8-C9: 1.544
- C9-C10: 1.530
- C10-C11: 1.532
- C11-C12: 1.528
- C12-C13: 1.524
- C13-S14: 1.808
- S14-C3: 1.860
- C12-C5: 1.550
- C11-C7: 1.532

angle: value (degrees)
- C1-N2-C3: 114.0
- N2-C3-C4: 109.6
- N2-C3-S14: 115.0
- C4-C3-S14: 111.1
- C3-C4-C5: 113.0
- C4-C5-S6: 110.9
- C4-C5-C12: 113.7
- S6-C5-C12: 107.1
- C5-S6-C7: 95.5
- S6-C7-C8: 111.4
- S6-C7-C11: 104.5
- C8-C7-C11: 106.4
- C7-C8-C9: 105.4
- C8-C9-C10: 105.4